**Computed electron affinities of radicals (gas phase, 298.15 K, ±0.02 eV)**

radical	anion	electron affinity (eV)
COC(=O)[CH]OC(=O)C(C)N	COC(=O)[CH-]OC(=O)C(C)N	1.851
COC(=O)COC(=O)[C](C)N	COC(=O)COC(=O)[C-](C)N	1.093
COC(=O)COC(=O)C(C)[NH]	COC(=O)COC(=O)C(C)[NH-]	1.427
[CH2]C(=O)CCC(=O)C=CCC#N	[CH2-]C(=O)CCC(=O)C=CCC#N	2.423
CC(=O)[CH]CC(=O)C=CCC#N	CC(=O)[CH-]CC(=O)C=CCC#N	2.552
CC(=O)C[CH]C(=O)C=CCC#N	CC(=O)C[CH-]C(=O)C=CCC#N	2.750
CC(=O)CCC(=O)C=C[CH]C#N	CC(=O)CCC(=O)C=C[CH-]C#N	2.762
[CH2]C(=O)Nc1ccc(CO)cc1C(=O)O	[CH2-]C(=O)Nc1ccc(CO)cc1C(=O)O	2.205
CC(=O)[N]c1ccc(CO)cc1C(=O)O	CC(=O)[N-]c1ccc(CO)cc1C(=O)O	3.924
CC(=O)Nc1ccc(C[O])cc1C(=O)O	CC(=O)Nc1ccc(C[O-])cc1C(=O)O	2.539
CC(=O)Nc1ccc(CO)cc1C([O])=O	CC(=O)Nc1ccc(CO)cc1C(=O)[O-]	4.375
CN(C)[CH]C(=O)Nc1cccc(C2CC2)c1	CN(C)[CH-]C(=O)Nc1cccc(C2CC2)c1	1.523
CN(C)CC(=O)[N]c1cccc(C2CC2)c1	CN(C)CC(=O)[N-]c1cccc(C2CC2)c1	2.773
[CH2]S(=O)(=O)c1ccc2cccc(F)c2c1	[CH2-]S(=O)(=O)c1ccc2cccc(F)c2c1	2.532
CCc1ccc(C[O])o1	CCc1ccc(C[O-])o1	2.114
[CH2]C(=O)NNC(=O)NC1CCC1	[CH2-]C(=O)NNC(=O)NC1CCC1	2.220
CC(=O)[N]NC(=O)NC1CCC1	CC(=O)[N-]NC(=O)NC1CCC1	2.074
CC(=O)N[N]C(=O)NC1CCC1	CC(=O)N[N-]C(=O)NC1CCC1	2.247
CC(=O)NNC(=O)[N]C1CCC1	CC(=O)NNC(=O)[N-]C1CCC1	2.903
N=C(Cc1ccccc1)OC[CH]C(=O)O	N=C(Cc1ccccc1)OC[CH-]C(=O)O	2.300
N=C(Cc1ccccc1)OCCC([O])=O	N=C(Cc1ccccc1)OCCC(=O)[O-]	3.596
[CH2]C(=O)ON1CCC(C=O)C1	[CH2-]C(=O)ON1CCC(C=O)C1	2.046
CC(=O)ON1CC[C](C=O)C1	CC(=O)ON1CC[C-](C=O)C1	1.998
[C]#CCNC(=O)OCBr	[C-]#CCNC(=O)OCBr	3.536
C#CC[N]C(=O)OCBr	C#CC[N-]C(=O)OCBr	3.433